Conformers of C=Cc1cccc(-c2cccs2)c1 (calculated, isolated molecules, atoms numbered as in the SMILES, hydrogens last, from a machine-learned potential, ±0.4 kJ/mol):

conformer: shape | ΔE (kJ/mol)
1: C1-C2-C3-C4 180°; C6-C7-C8-C9 0° | 0.0
2: C1-C2-C3-C4 1°; C6-C7-C8-C9 179° | 0.2